## Calculated enthalpies of isomers (gas phase, 298.15 K)

### C8H18N2O (±2 kJ/mol)

{"isomer": "CON1CCN(C(C)C)CC1", "relative_enthalpy_kj_per_mol": 274.9}
{"isomer": "CN(C)[C@@H]1CCC[C@H](CN)O1", "relative_enthalpy_kj_per_mol": 110.9}
{"isomer": "CN(C)C1CCN(CO)CC1", "relative_enthalpy_kj_per_mol": 139.4}
{"isomer": "CC(=O)NC[C@@H](C)CN(C)C", "relative_enthalpy_kj_per_mol": 47.7}
{"isomer": "CC(C)(C)CC(=O)NCCN", "relative_enthalpy_kj_per_mol": 0.0}

### C8H9NO3 (±2 kJ/mol)

{"isomer": "N#CC[C@@H](C=O)/C=C/CC(=O)O", "relative_enthalpy_kj_per_mol": 42.2}
{"isomer": "N#CC/C=C/C(=O)OC[C@@H]1CO1", "relative_enthalpy_kj_per_mol": 177.3}
{"isomer": "N#CC/C=C/C(=O)CCC(=O)O", "relative_enthalpy_kj_per_mol": 8.2}
{"isomer": "CC(=O)/C=C/C=C/C=C/[N+](=O)[O-]", "relative_enthalpy_kj_per_mol": 378.6}
{"isomer": "CC(=O)OCC(=O)/C=C/CC#N", "relative_enthalpy_kj_per_mol": 55.0}
{"isomer": "O=[N+]([O-])/C=C/C=C/C=C/[C@@H]1CO1", "relative_enthalpy_kj_per_mol": 502.3}
{"isomer": "CC(=O)C/C=C/C(=O)OCC#N", "relative_enthalpy_kj_per_mol": 73.5}
{"isomer": "NC(=O)/C=C/C=C/C=C/C(=O)O", "relative_enthalpy_kj_per_mol": 0.0}

### C7H13NO (±1.7 kJ/mol)

{"isomer": "C1CC(N2CCCO2)C1", "relative_enthalpy_kj_per_mol": 225.0}
{"isomer": "C=NC(=O)CC(C)(C)C", "relative_enthalpy_kj_per_mol": 0.0}
{"isomer": "COC[N@@]1C[C@@H]1C1CC1", "relative_enthalpy_kj_per_mol": 219.2}

### C7H14BrN5Si (±1 kJ/mol)

{"isomer": "C/C(=C(\\N)n1nnc(Br)n1)[Si](C)(C)C", "relative_enthalpy_kj_per_mol": 0.0}
{"isomer": "C/C(=C(/N)n1nnc(Br)n1)[Si](C)(C)C", "relative_enthalpy_kj_per_mol": 11.4}